Electron affinities of radicals, calculated (isolated molecules, 298.15 K, ±2 kJ/mol)

| radical | anion | electron affinity (kJ/mol) |
| --- | --- | --- |
| C=NOC(=O)[CH]C1CCC1 | C=NOC(=O)[CH-]C1CCC1 | 183.2 |
| C[Si](C)(C)CP(COC1=CC=C[N]1)C(F)(F)c1cncnc1 | C[Si](C)(C)CP(COc1ccc[n-]1)C(F)(F)c1cncnc1 | 222.6 |
| C#Cc1cc([O])cc(C#C)c1 | C#Cc1cc([O-])cc(C#C)c1 | 267.6 |
| [C]#Cc1cc(O)cc(C#C)c1 | [C-]#Cc1cc(O)cc(C#C)c1 | 328.7 |